Geometry and vibrations, computed (isolated molecules, Å, at the energy minimum)

Nc1cccc(C(=O)CF)c1, C8H8FNO:

Harmonic vibrations (cm^-1): 42, 81, 131, 167, 212, 234, 292, 366, 392, 433, 504, 536, 543, 558, 616, 684, 706, 724, 797, 900, 902, 916, 988, 1013, 1016, 1079, 1095, 1103, 1142, 1192, 1249, 1282, 1331, 1347, 1359, 1394, 1496, 1498, 1532, 1638, 1652, 1671, 1738, 3055, 3142, 3175, 3189, 3200, 3227, 3572, 3676
Zero-point energy: 92.6 kcal/mol
Entropy at 298.15 K (vibrations below 60 cm^-1 counted as 60): 411.3 J/(mol K)
Rotational constants (GHz): 2.138, 0.724, 0.564

19
Nc1cccc(C(=O)CF)c1
H -3.74 0.32 -1.44
N 2.10 0.88 2.32
C 2.19 -0.28 0.19
C -2.02 0.18 -0.20
H 2.96 0.42 2.56
C 1.56 -0.76 -0.95
C 1.46 0.36 1.20
C 0.08 0.50 1.03
C -0.54 0.03 -0.12
C 0.19 -0.60 -1.12
O -2.69 0.48 0.77
H -2.83 -1.20 -1.64
H 2.15 -1.25 -1.71
H -0.28 -0.96 -2.02
C -2.75 -0.12 -1.50
H 1.51 1.02 3.11
H -0.52 0.98 1.79
H 3.26 -0.40 0.31
F -2.09 0.41 -2.60

O=C(CCc1ccccc1)O/N=C/[N+](=O)[O-], C10H10N2O4:

Harmonic vibrations (cm^-1): 41, 51, 67, 76, 87, 91, 143, 153, 198, 274, 295, 328, 352, 359, 412, 481, 501, 539, 560, 628, 634, 707, 712, 725, 752, 770, 783, 829, 864, 906, 916, 947, 974, 991, 997, 1009, 1019, 1034, 1048, 1050, 1104, 1139, 1174, 1197, 1201, 1233, 1261, 1286, 1332, 1354, 1369, 1376, 1390, 1486, 1490, 1498, 1533, 1605, 1631, 1653, 1672, 1848, 3056, 3091, 3108, 3160, 3169, 3173, 3188, 3197, 3208, 3231
Zero-point energy: 122.5 kcal/mol
Entropy at 298.15 K (vibrations below 60 cm^-1 counted as 60): 504.2 J/(mol K)
Rotational constants (GHz): 0.768, 0.488, 0.385

26
O=C(CCc1ccccc1)O/N=C/[N+](=O)[O-]
C -0.72 0.99 -1.96
O -0.82 1.68 1.27
H -2.54 2.06 -1.52
H -0.83 -1.69 -1.59
C 0.30 0.11 -1.30
N -1.09 0.32 1.35
H 1.66 1.71 -0.84
C 2.34 -0.16 -0.02
C -0.36 -0.20 2.24
H -1.19 0.47 -2.79
C 0.06 -1.26 -1.16
H -2.34 0.56 -0.59
O 0.28 -2.12 3.24
C -1.26 2.29 0.10
C -1.83 1.43 -0.99
H 0.39 0.27 2.85
H -0.23 1.89 -2.36
H 2.76 -2.14 0.69
O -1.08 3.46 0.03
C 1.46 0.65 -0.74
O -1.41 -2.23 1.87
H 0.73 -3.12 -0.34
C 2.08 -1.52 0.13
N -0.53 -1.64 2.46
H 3.23 0.28 0.42
C 0.94 -2.07 -0.45

C#CC/C=N/CCC#C, C8H9N:

Harmonic vibrations (cm^-1): 26, 65, 87, 118, 180, 237, 307, 323, 340, 388, 473, 543, 588, 641, 644, 653, 659, 822, 867, 873, 968, 999, 1036, 1064, 1090, 1123, 1226, 1247, 1263, 1312, 1359, 1375, 1403, 1466, 1474, 1507, 1729, 2176, 2179, 3002, 3032, 3043, 3057, 3093, 3105, 3114, 3464, 3464
Zero-point energy: 90.4 kcal/mol
Entropy at 298.15 K (vibrations below 60 cm^-1 counted as 60): 414.4 J/(mol K)
Rotational constants (GHz): 3.580, 0.715, 0.635

18
C#CC/C=N/CCC#C
C 0.87 1.86 -0.44
H -0.32 4.23 -3.06
H 1.93 1.65 -0.55
H -0.46 -3.40 0.85
C -0.09 -1.74 -0.47
N 0.73 -0.54 -0.48
H 0.72 2.31 0.54
C 0.02 3.55 -2.32
H -1.15 -1.53 -0.68
H 0.29 -2.42 -1.23
H -1.54 -0.36 3.57
C -1.09 -0.95 2.81
C 0.11 0.56 -0.49
C 0.03 -2.43 0.89
C -0.58 -1.63 1.96
C 0.42 2.80 -1.47
H 1.08 -2.59 1.11
H -0.98 0.63 -0.53

C=C[C@@H]1C(=O)NC(=O)[C@H]1C1CCC1, C10H13NO2:

Harmonic vibrations (cm^-1): 45, 73, 101, 113, 133, 137, 195, 212, 296, 308, 411, 460, 506, 536, 596, 614, 636, 637, 663, 699, 747, 780, 811, 900, 912, 934, 940, 943, 957, 973, 1005, 1018, 1031, 1058, 1121, 1151, 1182, 1198, 1206, 1239, 1246, 1257, 1262, 1265, 1280, 1289, 1319, 1327, 1349, 1374, 1375, 1397, 1459, 1486, 1492, 1520, 1693, 1799, 1841, 3014, 3048, 3054, 3057, 3074, 3078, 3116, 3123, 3138, 3152, 3173, 3243, 3621
Zero-point energy: 136.4 kcal/mol
Entropy at 298.15 K (vibrations below 60 cm^-1 counted as 60): 453.1 J/(mol K)
Rotational constants (GHz): 1.027, 0.704, 0.521

26
C=C[C@@H]1C(=O)NC(=O)[C@H]1C1CCC1
H -0.96 1.06 -3.42
O -0.80 -0.72 3.47
C -1.02 1.34 -2.37
H -1.53 2.30 -2.29
H -2.02 0.54 -0.59
H 1.40 -1.10 0.02
N -0.84 -2.11 1.64
H -2.21 -0.56 -1.97
O -0.57 -3.05 -0.44
H 1.08 1.09 2.93
C -1.55 0.17 -1.50
C 0.08 0.02 1.30
H 0.21 -0.94 -2.06
C 0.34 -0.84 0.06
H 0.39 1.83 -0.77
H -1.31 -2.89 2.07
C 0.34 1.19 -1.66
C -0.08 -0.25 -1.28
C 1.24 0.74 1.92
C -0.39 -2.14 0.33
C 2.41 0.99 1.31
C -0.56 -0.93 2.31
H -0.70 0.75 1.09
H 3.19 1.53 1.83
H 2.61 0.67 0.30
H 1.25 1.31 -2.24

O=C[C@@H]1CCC[C@H](CCn2cnnn2)C1, C10H16N4O:

Harmonic vibrations (cm^-1): 28, 32, 52, 81, 108, 132, 162, 199, 207, 288, 310, 362, 367, 399, 420, 436, 502, 528, 669, 688, 690, 732, 778, 824, 856, 860, 863, 895, 941, 948, 964, 981, 983, 1020, 1041, 1048, 1072, 1099, 1117, 1124, 1135, 1150, 1166, 1194, 1198, 1223, 1254, 1277, 1286, 1303, 1304, 1319, 1331, 1354, 1361, 1374, 1386, 1396, 1404, 1406, 1417, 1425, 1464, 1480, 1486, 1489, 1494, 1495, 1506, 1532, 1777, 2908, 2992, 3000, 3011, 3019, 3024, 3029, 3030, 3069, 3072, 3080, 3083, 3085, 3087, 3144, 3286
Zero-point energy: 166.0 kcal/mol
Entropy at 298.15 K (vibrations below 60 cm^-1 counted as 60): 492.2 J/(mol K)
Rotational constants (GHz): 1.156, 0.296, 0.284

31
O=C[C@@H]1CCC[C@H](CCn2cnnn2)C1
N -2.64 2.23 -2.87
H -0.71 2.11 0.89
C -0.60 -2.61 2.70
H 1.78 -2.36 1.44
C 0.95 -2.53 0.76
H -1.12 -0.02 1.96
N -0.73 2.31 -1.85
H 0.38 3.62 -0.71
H 1.52 0.08 -1.43
O -0.71 -2.05 3.76
H -1.16 -2.18 0.72
H -0.76 0.03 -0.49
H -2.34 3.57 -1.24
H 0.60 -0.20 2.23
H -0.70 -3.71 2.64
C -0.21 -0.42 1.52
N -0.63 1.38 -2.82
H 2.16 -2.27 -1.00
C -0.32 -1.93 1.38
C 0.35 2.55 -0.92
C 0.18 1.75 0.37
C -1.97 2.81 -1.90
H 2.20 -0.10 0.19
H 1.04 1.98 1.01
C 0.08 0.24 0.18
H 0.84 -3.61 0.64
C 1.24 -1.87 -0.58
N -1.78 1.34 -3.42
C 1.34 -0.35 -0.44
H 0.44 -2.11 -1.28
H 1.27 2.28 -1.44

C[P@@](c1noc(NN)n1)[C@H](O)S[Si](C)(C)C, C7H17N4O2PSSi:

Harmonic vibrations (cm^-1): 20, 31, 44, 60, 83, 91, 126, 138, 150, 152, 161, 167, 172, 181, 188, 205, 218, 222, 225, 239, 246, 277, 305, 379, 382, 399, 481, 484, 502, 586, 643, 655, 661, 686, 692, 701, 707, 711, 758, 763, 769, 775, 778, 862, 867, 868, 872, 900, 916, 946, 994, 1047, 1069, 1167, 1231, 1276, 1281, 1284, 1290, 1292, 1323, 1358, 1390, 1453, 1461, 1461, 1462, 1466, 1469, 1470, 1472, 1480, 1482, 1533, 1662, 1706, 3027, 3028, 3028, 3043, 3074, 3108, 3109, 3110, 3122, 3124, 3130, 3130, 3148, 3488, 3576, 3607, 3654
Zero-point energy: 160.9 kcal/mol
Entropy at 298.15 K (vibrations below 60 cm^-1 counted as 60): 629.8 J/(mol K)
Rotational constants (GHz): 0.553, 0.241, 0.199

33
C[P@@](c1noc(NN)n1)[C@H](O)S[Si](C)(C)C
C -3.14 2.23 -1.84
H -0.32 -5.49 -0.07
C -2.64 0.93 0.88
H 0.14 -3.67 1.93
N 2.07 -2.37 -1.57
Si -1.88 1.93 -0.49
N 0.28 -5.31 0.72
C 0.97 -3.07 0.21
H -3.50 1.45 1.31
H 4.01 1.41 0.54
H -0.73 4.13 -0.61
O 1.43 -3.50 -0.96
H 1.21 -5.61 0.47
N 1.24 -1.82 0.47
H 0.68 -0.07 1.13
H 1.31 2.22 -0.35
H -2.02 4.13 0.60
C 1.07 1.16 -0.29
H -2.72 2.85 -2.63
H -4.01 2.74 -1.43
H -0.48 3.35 0.97
O 0.75 0.89 1.04
H 4.54 -0.26 0.28
S -0.30 0.85 -1.48
C -1.21 3.54 0.18
H 3.18 0.08 1.38
H -2.99 -0.04 0.50
C 1.91 -1.43 -0.68
N 0.27 -3.93 0.97
H -1.91 0.75 1.67
P 2.55 0.25 -1.00
C 3.67 0.37 0.46
H -3.47 1.29 -2.28